Computed conformers (isolated molecules, atoms numbered as in the SMILES, hydrogens last, from a machine-learned potential, ±0.1 kcal/mol):

**CN(C)[C@@]12CCC[C@]1(CNc1c[nH]nn1)C[C@H]2O**

| conformer | shape | relative energy (kcal/mol) |
| --- | --- | --- |
| 1 | C1-N2-C4-C5 -58°; C7-C8-C9-N10 167°; C8-C9-N10-C11 91°; C9-N10-C11-C12 61°; C16-C17-O18-H39 36°; hydrogen bond N10-H···N2 2.04 Å; hydrogen bond O18-H···N15 2.02 Å | 0.00 |
| 2 | C1-N2-C4-C5 51°; C7-C8-C9-N10 172°; C8-C9-N10-C11 170°; C9-N10-C11-C12 18°; C16-C17-O18-H39 111°; hydrogen bond N10-H···O18 2.24 Å; hydrogen bond O18-H···N2 1.91 Å | 2.33 |
| 3 | C1-N2-C4-C5 61°; C7-C8-C9-N10 -68°; C8-C9-N10-C11 -174°; C9-N10-C11-C12 28°; C16-C17-O18-H39 103°; hydrogen bond O18-H···N2 2.00 Å | 2.57 |
| 4 | C1-N2-C4-C5 -64°; C7-C8-C9-N10 -70°; C8-C9-N10-C11 81°; C9-N10-C11-C12 -157°; C16-C17-O18-H39 101°; hydrogen bond O18-H···N2 1.99 Å | 2.78 |
| 5 | C1-N2-C4-C5 -59°; C7-C8-C9-N10 -64°; C8-C9-N10-C11 -179°; C9-N10-C11-C12 28°; C16-C17-O18-H39 107°; hydrogen bond O18-H···N2 2.07 Å | 3.99 |

**CNc1cnnc(/C=C(/O)c2ccc(C(N)=O)cc2)n1**

| conformer | shape | relative energy (kcal/mol) |
| --- | --- | --- |
| 1 | C1-N2-C3-C4 -174°; N6-C7-C8-C9 -166°; C8-C9-O10-H27 5°; C8-C9-C11-C12 60°; C13-C14-C15-N16 23° | 0.00 |
| 2 | C1-N2-C3-C4 -174°; N6-C7-C8-C9 179°; C8-C9-O10-H27 173°; C8-C9-C11-C12 108°; C13-C14-C15-N16 24° | 0.46 |
| 3 | C1-N2-C3-C4 172°; N6-C7-C8-C9 163°; C8-C9-O10-H27 168°; C8-C9-C11-C12 -61°; C13-C14-C15-N16 16° | 0.78 |
| 4 | C1-N2-C3-C4 -173°; N6-C7-C8-C9 -171°; C8-C9-O10-H27 -174°; C8-C9-C11-C12 77°; C13-C14-C15-N16 -16° | 0.91 |
| 5 | C1-N2-C3-C4 -180°; N6-C7-C8-C9 5°; C8-C9-O10-H27 -170°; C8-C9-C11-C12 -127°; C13-C14-C15-N16 158° | 1.79 |